Isomers of C14H19FN2O, computed (isolated molecules, 298.15 K, from a machine-learned potential, ±0.3 kcal/mol)

| isomer | ΔH relative to the lowest isomer listed (kcal/mol) |
| --- | --- |
| C=C[C@@H]1C[C@@H](F)C[C@@H](OCc2nccc(C)n2)C1 | 2.5 |
| C=C[C@@H]1C[C@H](F)C[C@H](OCc2nccc(C)n2)C1 | 1.3 |
| C=C[C@@H]1C[C@H](F)C[C@@H](OCc2nccc(C)n2)C1 | 0.0 |